Geometry (computed, gas phase, Å, at the energy minimum):

39
C14H16F3N3O3
C -1.6158 1.8229 2.1595
H 3.5377 -0.8954 0.1347
F -2.8102 -0.7672 0.8527
C -2.7349 1.0142 2.3944
N -4.0595 2.7630 3.0891
H 0.3405 -2.8891 -2.7985
H 1.5647 -0.4387 -4.1188
H 3.0468 -2.5640 0.4688
O 2.4914 -1.8951 -1.3450
O 3.1597 0.1734 -2.1550
F -3.6992 -1.1078 2.7807
H -1.0971 0.3475 0.1331
C -0.2566 1.3934 1.6648
F -1.5613 -1.0157 2.5960
C 0.2471 -1.8531 -3.1159
H 1.7705 0.9359 0.1442
C 1.6317 -1.2852 -3.4352
H -3.2116 4.6156 3.1640
C -3.0203 3.5799 2.9231
H 3.9237 -0.2735 -2.5300
C -0.2913 -0.9887 -1.9463
H 0.6880 -1.8612 0.6646
C 1.0169 0.1646 -0.0170
H -0.9487 3.8442 2.3644
H 0.7887 0.8892 -2.0142
C 0.8738 -0.0762 -1.5125
C 2.7261 -1.6205 0.0353
C 1.4694 -1.1001 0.7036
H 2.3203 -2.0210 -3.8480
H -0.4144 -1.8295 -3.9790
O 0.7387 1.7627 2.2641
N -3.9008 1.4703 2.8406
H 1.6662 -0.8698 1.7512
H -1.1496 -0.3929 -2.2555
H -0.6235 -1.6279 -1.1281
N -0.2322 0.6836 0.5209
C 2.1141 -0.7614 -2.0943
C -1.7762 3.1586 2.4725
C -2.7129 -0.4849 2.1707

Structure: O=C(N[C@H]1CCO[C@@]2(O)CCC[C@@H]12)c1ccnnc1C(F)(F)F

35
C12H17N3O2S
C -0.2212 1.0558 -3.9010
H -0.0824 -2.1012 3.7312
H -0.2728 0.3605 3.8511
C 0.3458 0.1139 -2.8935
C -1.8458 0.5596 2.3989
H -1.7914 -0.3718 4.3482
C 0.2393 -1.4027 1.7442
H 0.7673 0.3364 -5.7015
C -0.6424 -1.5608 2.9682
H 0.4805 -2.3945 1.3355
S -1.3220 2.3207 -3.6642
C 0.5452 -0.4570 -0.5231
H -2.1852 1.5261 2.7728
C 2.3982 -0.7448 1.1121
C -0.9311 0.7621 1.1940
C -0.4388 -0.5774 0.6426
H 2.6057 0.0376 -0.8838
C 1.8949 0.0828 -0.0574
H -1.4747 1.3140 0.4224
H -0.4946 1.1870 -1.3762
H 3.3070 -0.3220 1.5338
H -1.5009 -2.1782 2.6901
C -1.1287 -0.2166 3.4962
C 0.0907 1.0330 -5.2362
H 2.6157 -1.7677 0.7785
N -0.5335 1.9884 -5.9767
H -0.0792 1.3746 1.4961
O 1.0702 -0.7993 -3.2473
N -0.0089 0.3377 -1.6063
O 1.4486 -0.7851 2.1624
H -2.7372 0.0068 2.0867
H 1.7964 1.1259 0.2480
H 0.7068 -1.4523 -0.9410
N -1.3130 2.7534 -5.2988
H -1.3083 -1.1451 0.2940

Structure: O=C(N[C@H]1CCO[C@H]2CCCC[C@@H]12)c1cnns1